# Calculated conformers (isolated molecules, atoms numbered as in the SMILES, hydrogens last, ±0.4 kJ/mol)

## CCn1nnnc1[C@H](N)[C@H]1CC[C@H](O)CCC[C@@H]1CCO

conformer,shape,energy above the lowest (kJ/mol)
1,C1-C2-N3-N4 76°; N6-C7-C8-N9 -137°; C7-C8-N9-H28 60°; C7-C8-C10-C11 -180°; C12-C13-O14-H36 67°,0.0
2,C1-C2-N3-N4 69°; N6-C7-C8-N9 15°; C7-C8-N9-H28 -45°; C7-C8-C10-C11 68°; C12-C13-O14-H36 -175°,4.3
3,C1-C2-N3-N4 -72°; N6-C7-C8-N9 112°; C7-C8-N9-H28 -66°; C7-C8-C10-C11 69°; C12-C13-O14-H36 -172°; hydrogen bond O21-H···N9 2.13 Å,6.6
4,C1-C2-N3-N4 -76°; N6-C7-C8-N9 126°; C7-C8-N9-H28 -70°; C7-C8-C10-C11 74°; C12-C13-O14-H36 54°,6.6
5,C1-C2-N3-N4 68°; N6-C7-C8-N9 20°; C7-C8-N9-H28 -61°; C7-C8-C10-C11 71°; C12-C13-O14-H36 50°; hydrogen bond O21-H···N9 1.84 Å,8.2

## CCn1nnnc1[C@H](N)[C@H]1CC[C@@H](O)CCC[C@H]1CCO

conformer,shape,energy above the lowest (kJ/mol)
1,C1-C2-N3-N4 -86°; N6-C7-C8-N9 22°; C7-C8-N9-H28 83°; C7-C8-C10-C11 73°; C12-C13-O14-H36 -173°; hydrogen bond O21-H···N9 1.94 Å,0.0
2,C1-C2-N3-N4 -71°; N6-C7-C8-N9 -123°; C7-C8-N9-H28 54°; C7-C8-C10-C11 163°; C12-C13-O14-H36 -174°,5.7
3,C1-C2-N3-N4 90°; N6-C7-C8-N9 102°; C7-C8-N9-H28 -65°; C7-C8-C10-C11 178°; C12-C13-O14-H36 -50°,6.1
4,C1-C2-N3-N4 69°; N6-C7-C8-N9 18°; C7-C8-N9-H28 59°; C7-C8-C10-C11 64°; C12-C13-O14-H36 -169°,6.5
5,C1-C2-N3-N4 -65°; N6-C7-C8-N9 -132°; C7-C8-N9-H28 176°; C7-C8-C10-C11 175°; C12-C13-O14-H36 57°,7.1

## CCn1nnnc1[C@H](N)[C@H]1CC[C@@H](O)CCC[C@@H]1CCO

conformer,shape,energy above the lowest (kJ/mol)
1,C1-C2-N3-N4 87°; N6-C7-C8-N9 121°; C7-C8-N9-H28 -71°; C7-C8-C10-C11 73°; C12-C13-O14-H36 -171°,0.0
2,C1-C2-N3-N4 -63°; N6-C7-C8-N9 -136°; C7-C8-N9-H28 174°; C7-C8-C10-C11 163°; C12-C13-O14-H36 -63°,0.2
3,C1-C2-N3-N4 67°; N6-C7-C8-N9 -134°; C7-C8-N9-H28 57°; C7-C8-C10-C11 164°; C12-C13-O14-H36 71°,1.9
4,C1-C2-N3-N4 -72°; N6-C7-C8-N9 111°; C7-C8-N9-H28 176°; C7-C8-C10-C11 163°; C12-C13-O14-H36 77°,2.6
5,C1-C2-N3-N4 -37°; N6-C7-C8-N9 -120°; C7-C8-N9-H28 -65°; C7-C8-C10-C11 175°; C12-C13-O14-H36 -53°,9.4